**Calculated bonds broken and formed (gas phase, 298.15 K, bond dissociation enthalpies in kJ/mol, machine-learned potential, ±3 kJ/mol)**

COc1ccc(C2OC2CC(C)=O)cc1 + ammonia, N -> acetamide, CC(N)=O + COc1ccc(C2OC2C)cc1
Broken: C-C in COc1ccc(C2OC2CC(C)=O)cc1 337.9, N-H in ammonia, N 448.6
Formed: C-N in acetamide, CC(N)=O 410.2, C-H in COc1ccc(C2OC2C)cc1 415.3
ΔH = 786.5 - 825.5 = -39.0 kJ/mol

COc1ccc(C2OC2S(C)=O)cc1 + hydrogen bromide, Br -> COc1ccc(Br)cc1 + methylsulfinyloxirane, CS(=O)C1CO1
Broken: C-C in COc1ccc(C2OC2S(C)=O)cc1 474.3, Br-H in hydrogen bromide, Br 364.7
Formed: C-Br in COc1ccc(Br)cc1 346.6, C-H in methylsulfinyloxirane, CS(=O)C1CO1 443.2
ΔH = 839.0 - 789.8 = 49.2 kJ/mol

CP(C)C1OC1c1ccc(C#N)cc1 + chlorine, ClCl -> hydrogen chloride, Cl + CP(CCl)C1OC1c1ccc(C#N)cc1
Broken: H-C in CP(C)C1OC1c1ccc(C#N)cc1 413.6, Cl-Cl in chlorine, ClCl 242.0
Formed: H-Cl in hydrogen chloride, Cl 431.1, C-Cl in CP(CCl)C1OC1c1ccc(C#N)cc1 333.9
ΔH = 655.6 - 765.0 = -109.4 kJ/mol